# Calculated isomers (gas phase, 298.15 K)

## C5H12NPS (±0.8 kJ/mol)

isomer,ΔH relative to the lowest isomer listed (kJ/mol)
CSC/N=C\P(C)C,10
CSC/N=C/P(C)C,0

## C11H16N2O2S (±1.1 kJ/mol)

isomer,ΔH relative to the lowest isomer listed (kJ/mol)
C=C[C@H]1O[C@H](C(N)=O)CCC[C@@H](S)[C@@H]1C#N,11
C=C[C@H]1O[C@H](C(N)=O)CCC[C@H](S)[C@@H]1C#N,2
C=C[C@H]1O[C@H](C(N)=O)CCC[C@@H](S)[C@H]1C#N,0
C=C[C@H]1O[C@H](C(N)=O)CCC[C@H](S)[C@H]1C#N,10

## C9H13N2P (±0.9 kJ/mol)

isomer,ΔH relative to the lowest isomer listed (kJ/mol)
CP(C)[C@H]1N[C@@H]1c1ccncc1,0
CP(C)[C@H]1N[C@H]1c1ccncc1,8

## C7H11BrOS (±1.9 kJ/mol)

isomer,ΔH relative to the lowest isomer listed (kJ/mol)
CC#CCC[C@H](Br)[S@@](C)=O,229
CS[C@H]1C[C@H](Br)CCC1=O,0
CS[C@H]1CCC(=O)[C@H](Br)C1,4
C=C[C@H](Br)S/C=C/CCO,155
O=C(CC1CCC1)SCBr,83
C=C[C@H](Br)OC/C=C/SC,174
C[S@](=O)[C@@H]1C=CCC[C@H]1Br,103

## C12H17NO2 (±3 kJ/mol)

isomer,ΔH relative to the lowest isomer listed (kJ/mol)
CC(C)(C)c1cccc(NC(=O)CO)c1,29
COC/N=C(\Cc1ccc(C)cc1)OC,176
O=C(CCc1ccccc1)NCCCO,29
CCCOC(=O)[C@H](N)Cc1ccccc1,44
CN(C)[C@H](O)C(=O)CCc1ccccc1,120
CC(C)(C)c1cc(CN)cc(C(=O)O)c1,0
CO[C@H](NC(=O)c1ccccc1)C(C)C,56
NC[C@H]1CC[C@@H](COc2ccccc2)O1,148
CC(C)(C)CNc1cccc(C(=O)O)c1,2
CCCC(=O)N(C)COc1ccccc1,88
CC(C)N[C@H](Cc1ccccc1)C(=O)O,21
CC(=O)Oc1cc(N)cc(C(C)(C)C)c1,22

## C7H10N2O4 (±1 kJ/mol)

isomer,ΔH relative to the lowest isomer listed (kJ/mol)
CC(=O)N[C@H]1C[C@@H](C(N)=O)OC1=O,0
CC(=O)N[C@H]1C[C@H](C(N)=O)OC1=O,2

## C9H13NO (±0.9 kJ/mol)

isomer,ΔH relative to the lowest isomer listed (kJ/mol)
C/C=C/C=C\C=C\NC(C)=O,5
C/C=C/C=C/C=C\NC(C)=O,2
C/C=C/C=C/C=C/NC(C)=O,0
C/C=C/C=C\C=C/NC(C)=O,7

## C10H14N4O4 (±1.2 kJ/mol)

isomer,ΔH relative to the lowest isomer listed (kJ/mol)
C=C(/C=N\O)O/N=C(/CNC)c1cc(NO)co1,13
C=C(/C=N\O)O/N=C(\CNC)c1cc(NO)co1,16
C=C(/C=N/O)O/N=C(\CNC)c1cc(NO)co1,6
C=C(/C=N/O)O/N=C(/CNC)c1cc(NO)co1,0